## Electron affinities of radicals, calculated (isolated molecules, 298.15 K, machine-learned potential, ±1.9 kJ/mol)

radical: anion, electron affinity (kJ/mol)
- CS(=O)[CH]C1CCC1: CS(=O)[CH-]C1CCC1, 152
- CS(=O)[CH]C(C)(C)C: CS(=O)[CH-]C(C)(C)C, 159
- [CH2]S(=O)CC1CCC1: [CH2-]S(=O)CC1CCC1, 170
- [CH2]S(=O)CC(C)(C)C: [CH2-]S(=O)CC(C)(C)C, 171
- CS(=O)[CH]F: CS(=O)[CH-]F, 176
- [CH2]S(=O)CF: [CH2-]S(=O)CF, 201
- [CH2]S(=O)CBr: [CH2-]S(=O)CBr, 207
- [CH2]S(=O)CC(F)(F)F: [CH2-]S(=O)CC(F)(F)F, 208
- [CH2]S(=O)CC(F)F: [CH2-]S(=O)CC(F)F, 211
- CS(=O)[CH]Br: CS(=O)[CH-]Br, 213
- [CH2]S(=O)COC(F)(F)F: [CH2-]S(=O)COC(F)(F)F, 218
- CS(=O)[CH]OC(F)(F)F: CS(=O)[CH-]OC(F)(F)F, 224
- [CH2]S(=O)CS(C)(=O)=O: [CH2-]S(=O)CS(C)(=O)=O, 236
- CS(=O)[CH]C(F)F: CS(=O)[CH-]C(F)F, 240
- CS(=O)[CH]C(F)(F)F: CS(=O)[CH-]C(F)(F)F, 255
- [CH2]S(=O)(=O)CS(C)=O: [CH2-]S(=O)(=O)CS(C)=O, 264
- CS(=O)[CH]S(C)(=O)=O: CS(=O)[CH-]S(C)(=O)=O, 301